**Geometry, computed (isolated molecules, Å, at the energy minimum)**

CC(=O)Nc1noc(NN)c1S(=O)(=O)NCCO, C7H13N5O5S:

31
CC(=O)Nc1noc(NN)c1S(=O)(=O)NCCO C7H13N5O5S
C 1.721 0.561 1.347
H 2.350 -2.429 -1.471
C 0.424 -3.031 -3.031
H 1.394 -3.485 -3.221
O 2.963 0.557 0.865
H 2.921 2.658 2.658
O -0.894 -2.089 0.701
H -0.208 -3.760 -2.526
H 3.231 1.194 3.311
N 1.463 1.355 2.405
N -1.727 0.121 0.066
H -1.436 1.895 1.112
H -1.651 -0.260 -0.874
O -0.327 -0.935 -2.158
O -0.892 -0.218 2.353
C 1.815 -0.800 -0.361
N 3.025 -0.318 -0.247
H 0.625 1.119 2.914
H -3.915 0.832 0.721
C -2.988 2.144 -0.335
H -2.944 3.232 -0.340
C -1.645 1.585 0.090
H -3.221 1.810 -1.351
S -0.710 -0.714 1.021
H -0.849 1.945 -0.568
N 2.510 1.894 3.175
C 0.916 -0.282 0.611
O -4.008 1.776 0.566
H -0.048 -2.754 -3.968
C 0.512 -1.816 -2.153
N 1.593 -1.787 -1.314

Rotational constants (GHz): 0.405, 0.378, 0.237

CC(=O)Nc1noc(NN)n1, C4H7N5O2:

18
CC(=O)Nc1noc(NN)n1 C4H7N5O2
O 1.695 -0.757 -0.475
C -0.120 0.197 0.097
N -0.497 -0.742 -0.832
N 1.156 0.261 0.373
N 0.898 -2.238 -2.032
C 0.327 2.324 2.161
O -2.043 2.557 1.924
H -0.857 -3.126 -1.804
H 0.198 3.126 2.879
H -0.623 -2.437 -3.258
C -1.021 1.993 1.600
N -0.174 -2.991 -2.541
H 0.767 1.450 2.637
H 1.009 2.624 1.368
N -1.099 0.978 0.653
H -2.029 0.798 0.310
H 1.757 -2.749 -1.931
C 0.656 -1.267 -1.128

Rotational constants (GHz): 3.403, 0.550, 0.476

CC(=O)Nc1nocc1C(F)(F)F, C6H5F3N2O2:

18
CC(=O)Nc1nocc1C(F)(F)F C6H5F3N2O2
H -1.734 2.105 -2.824
F 1.246 -1.872 3.022
H -0.795 0.587 -2.804
O 2.201 -0.823 -0.833
C 0.276 -0.160 -0.112
H -1.494 0.231 0.820
O -2.813 1.510 -0.649
N -0.974 0.406 -0.025
H 2.941 -1.775 0.830
N 1.030 -0.138 -1.185
C 2.105 -1.231 0.428
H -0.106 2.024 -2.093
F -0.790 -1.649 2.328
C -1.042 1.493 -2.257
C -1.696 1.159 -0.953
C 0.425 -1.080 2.334
C 0.922 -0.853 0.959
F 0.300 0.066 3.014

Rotational constants (GHz): 1.242, 0.575, 0.423

CC(=O)Nc1nsc(CCCc2cnn[nH]2)n1, C9H12N6OS:

29
CC(=O)Nc1nsc(CCCc2cnn[nH]2)n1 C9H12N6OS
N 1.030 0.234 0.386
H 1.740 -3.934 2.745
H 1.772 -4.485 1.065
C 0.546 2.404 -0.687
N 2.628 0.532 2.040
H 2.471 -1.872 2.400
H -1.329 3.364 -1.011
H -0.641 -1.058 -0.847
C -0.903 2.685 -0.271
S 2.439 2.039 1.405
C -1.789 1.439 -0.169
H 0.244 -4.466 1.941
C 1.812 -0.260 1.379
C 0.902 -2.567 1.274
N -1.180 -0.559 -1.549
N 1.787 -1.605 1.713
H -2.803 1.759 0.069
N -2.026 -0.211 -3.472
C -1.806 0.630 -1.422
C -2.345 0.839 -2.670
H -0.912 3.208 0.688
O -0.013 -2.348 0.509
N -1.315 -1.062 -2.782
H 1.084 3.346 -0.788
C 1.260 1.521 0.279
H -2.939 1.660 -3.029
H -1.455 0.806 0.653
C 1.187 -3.946 1.809
H 0.555 1.907 -1.659

Rotational constants (GHz): 0.531, 0.354, 0.230